Effects of one substituent (computed, gas phase, 298.15 K, ±0.5 kcal/mol)

Bond dissociation enthalpy:

| substituent | molecule | product | bond dissociation enthalpy (kcal/mol) |
| --- | --- | --- | --- |
| methoxycarbonyl | COC(=O)C(N)C(=O)OCN | COC(=O)[CH]N + NCO[C]=O | 70.8 |
| phenyl | NCOC(=O)C(N)c1ccccc1 | NCO[C]=O + N[CH]c1ccccc1 | 73.9 |
| carbamoyl | NCOC(=O)C(N)C(N)=O | NCO[C]=O + N[CH]C(N)=O | 74.2 |
| benzyl | NCOC(=O)C(N)Cc1ccccc1 | NCO[C]=O + N[CH]Cc1ccccc1 | 85.2 |
| bromo | NCOC(=O)C(N)Br | NCO[C]=O + N[CH]Br | 87.8 |

| substituent | molecule | product | bond dissociation enthalpy (kcal/mol) |
| --- | --- | --- | --- |
| mercapto | Sc1nc(-c2ccccc2)c[nH]1 | Sc1nc(-c2ccccc2)[c][nH]1 + [H] | 119.6 |
| methyl | Cc1nc(-c2ccccc2)c[nH]1 | Cc1nc(-c2ccccc2)[c][nH]1 + [H] | 119.6 |
| tert-butyl | CC(C)(C)c1nc(-c2ccccc2)c[nH]1 | CC(C)(C)c1nc(-c2ccccc2)[c][nH]1 + [H] | 119.7 |
| methoxy | COc1nc(-c2ccccc2)c[nH]1 | COc1nc(-c2ccccc2)[c][nH]1 + [H] | 120.1 |
| fluoro | Fc1nc(-c2ccccc2)c[nH]1 | Fc1nc(-c2ccccc2)[c][nH]1 + [H] | 120.4 |

Proton affinity:

| substituent | molecule | product | proton affinity (kcal/mol) |
| --- | --- | --- | --- |
| 4-pyridyl | CC(=O)OC(O)(C#N)Cc1ccncc1 | CC(=O)OC(O)(C#[NH+])Cc1ccncc1 | 188.0 |
| 4-chlorophenyl | CC(=O)OC(O)(C#N)Cc1ccc(Cl)cc1 | CC(=O)OC(O)(C#[NH+])Cc1ccc(Cl)cc1 | 189.8 |
| propargyl | C#CCCC(O)(C#N)OC(C)=O | C#CCCC(O)(C#[NH+])OC(C)=O | 190.2 |
| cyclobutyl | CC(=O)OC(O)(C#N)CC1CCC1 | CC(=O)OC(O)(C#[NH+])CC1CCC1 | 190.9 |
| methylthio | CSCC(O)(C#N)OC(C)=O | CSCC(O)(C#[NH+])OC(C)=O | 191.1 |